## Deprotonation enthalpies, computed (isolated molecules, 298.15 K, from a machine-learned potential, ±2 kJ/mol)

### N#CC1CCC(F)C1

| ion formed | atom | deprotonation enthalpy (kJ/mol) |
| --- | --- | --- |
| N#C[C-]1CCC(F)C1 | C | 1552.8 |

### N#CC1CCC(c2ccc([N+](=O)[O-])cc2)C1

| ion formed | atom | deprotonation enthalpy (kJ/mol) |
| --- | --- | --- |
| N#C[C-]1CCC(c2ccc([N+](=O)[O-])cc2)C1 | C | 1522.1 |